## Deprotonation enthalpies (calculated, isolated molecules, 298.15 K, ±2 kJ/mol)

### CC(=O)OCCc1cccc(C)c1

{"ion_formed": "[CH2-]C(=O)OCCc1cccc(C)c1", "atom": "C", "deprotonation_enthalpy_kj_per_mol": 1538.7}

### COCC(=O)c1cccc(SC)c1

{"ion_formed": "CO[CH-]C(=O)c1cccc(SC)c1", "atom": "C", "deprotonation_enthalpy_kj_per_mol": 1487.4}

### N#CC1COC(c2ccccc2)C1

{"ion_formed": "N#C[C-]1COC(c2ccccc2)C1", "atom": "C", "deprotonation_enthalpy_kj_per_mol": 1521.8}